Reaction thermochemistry, computed (isolated molecules, 298.15 K, ±0.6 kcal/mol)

reaction                                                                                           reaction enthalpy (kcal/mol)  ΔG (kcal/mol)
CCC(C)CS + chlorine (ClCl) ⇌ CCC(C)C(S)Cl + hydrogen chloride (Cl)                                 -28.8                         -28.3
CCC(C)CS + chlorine (ClCl) ⇌ CC(CS)CCCl + hydrogen chloride (Cl)                                   -28.9                         -28.4
N#Cc1c[nH]c(=O)nc1N + water (O) ⇌ NC(=O)c1c[nH]c(=O)nc1N                                           -20.3                         -8.2
N#Cc1c[nH]c(=O)nc1N + nitric acid (O[N+](=O)[O-]) ⇌ N#Cc1c(N)nc(=O)[nH]c1[N+](=O)[O-] + water (O)  -20.0                         -18.4